Relaxed molecules: computed positions (Å); atoms in the order of the SMILES, hydrogens last

# CC[C@@H](O)C(=O)CC1CC1

Angles: C1–C2–C3 113°, C2–C3–O4 111°, C2–C3–C5 112°, O4–C3–C5 110°, C3–C5–O6 120°, C3–C5–C7 118°, O6–C5–C7 123°, C5–C7–C8 113°, C7–C8–C9 119°, C7–C8–C10 119°, C9–C8–C10 60°, C8–C9–C10 60°, C8–C10–C9 60°

C3 [C@@H]: H16, O4, C5 clockwise seen from C2

C1: at (-0.967, 2.578, 1.206)
C2: at (-1.097, 1.199, 1.836)
C3: at (-1.630, 0.151, 0.860)
O4: at (-2.933, 0.474, 0.456)
C5: at (-0.733, 0.003, -0.357)
O6: at (-1.197, 0.170, -1.465)
C7: at (0.719, -0.344, -0.129)
C8: at (1.402, -0.866, -1.360)
C9: at (1.324, -2.331, -1.665)
C10: at (2.623, -1.724, -1.204)
H11: at (-0.634, 3.309, 1.941)
H12: at (-1.926, 2.903, 0.809)
H13: at (-0.247, 2.581, 0.387)
H14: at (-0.139, 0.861, 2.237)
H15: at (-1.795, 1.237, 2.673)
H16: at (-1.633, -0.825, 1.365)
H17: at (-2.911, 0.485, -0.511)
H18: at (1.211, 0.565, 0.235)
H19: at (0.786, -1.067, 0.688)
H20: at (1.377, -0.201, -2.210)
H21: at (0.790, -2.960, -0.966)
H22: at (1.241, -2.631, -2.698)
H23: at (2.951, -1.949, -0.200)
H24: at (3.415, -1.616, -1.928)

# CC(=O)O[C@@H]1CO[C@H](OS(=O)(=O)O)C1

Angles: C1–C2–O3 126°, C1–C2–O4 111°, O3–C2–O4 123°, C2–O4–C5 114°, O4–C5–C6 112°, O4–C5–C14 108°, C6–C5–C14 104°, C5–C6–O7 107°, C6–O7–C8 109°, O7–C8–O9 111°, O7–C8–C14 106°, O9–C8–C14 107°, C8–O9–S10 116°, O9–S10–O11 108°, O9–S10–O12 107°, O9–S10–O13 102°, O11–S10–O12 123°, O11–S10–O13 109°, O12–S10–O13 107°, C5–C14–C8 103°

C8 [C@H]: H21, O9, C14 anticlockwise seen from O7

C1: at (2.448, -1.655, 1.932)
C2: at (1.387, -0.603, 2.010)
O3: at (0.708, -0.348, 2.972)
O4: at (1.263, 0.053, 0.837)
C5: at (0.277, 1.093, 0.844)
C6: at (-1.145, 0.528, 0.907)
O7: at (-1.771, 0.848, -0.356)
C8: at (-0.772, 1.133, -1.289)
O9: at (-0.230, -0.088, -1.841)
S10: at (-1.233, -0.959, -2.704)
O11: at (-2.003, -0.078, -3.506)
O12: at (-0.481, -2.014, -3.248)
O13: at (-2.149, -1.581, -1.594)
C14: at (0.336, 1.795, -0.507)
H15: at (2.521, -2.165, 2.885)
H16: at (2.199, -2.362, 1.143)
H17: at (3.400, -1.197, 1.674)
H18: at (0.482, 1.755, 1.680)
H19: at (-1.748, 0.980, 1.689)
H20: at (-1.121, -0.552, 1.041)
H21: at (-1.215, 1.708, -2.096)
H22: at (-2.548, -0.840, -1.104)
H23: at (0.090, 2.849, -0.391)
H24: at (1.308, 1.697, -0.980)

# C=C[C@@H](N/C=C/S(C)(=O)=O)c1ccncc1

Angles: C1–C2–C3 123°, C2–C3–N4 109°, C2–C3–C11 109°, N4–C3–C11 112°, C3–N4–C5 121°, N4–C5–C6 126°, C5–C6–S7 119°, C6–S7–C8 104°, C6–S7–O9 108°, C6–S7–O10 109°, C8–S7–O9 107°, C8–S7–O10 107°, O9–S7–O10 120°, C3–C11–C12 120°, C3–C11–C16 122°, C12–C11–C16 118°, C11–C12–C13 119°, C12–C13–N14 124°, C13–N14–C15 117°, N14–C15–C16 124°, C11–C16–C15 119°

C3 [C@@H]: H20, N4, C11 clockwise seen from C2
C5=C6 E: N4 and S7 on opposite sides

C1: at (-2.354, 3.133, -1.060)
C2: at (-2.179, 1.813, -1.054)
C3: at (-1.062, 1.131, -0.316)
N4: at (-1.625, 0.266, 0.704)
C5: at (-0.849, -0.263, 1.691)
C6: at (0.496, -0.252, 1.733)
S7: at (1.290, -0.963, 3.098)
C8: at (2.053, -2.419, 2.447)
O9: at (2.347, -0.086, 3.511)
O10: at (0.290, -1.384, 4.041)
C11: at (-0.202, 0.361, -1.301)
C12: at (0.786, 1.024, -2.021)
C13: at (1.533, 0.315, -2.952)
N14: at (1.363, -0.986, -3.205)
C15: at (0.412, -1.612, -2.506)
C16: at (-0.389, -0.992, -1.554)
H17: at (-3.159, 3.589, -1.616)
H18: at (-1.689, 3.788, -0.513)
H19: at (-2.844, 1.164, -1.612)
H20: at (-0.434, 1.895, 0.157)
H21: at (-2.585, 0.438, 0.943)
H22: at (-1.387, -0.739, 2.500)
H23: at (1.139, 0.205, 0.996)
H24: at (2.721, -2.135, 1.638)
H25: at (2.616, -2.859, 3.266)
H26: at (1.281, -3.100, 2.101)
H27: at (0.972, 2.078, -1.865)
H28: at (2.308, 0.813, -3.521)
H29: at (0.285, -2.665, -2.719)
H30: at (-1.132, -1.557, -1.010)